Geometry and vibrations (calculated, gas phase, Å, at the energy minimum)

CS(=O)(=O)[C@H](c1ccccc1)c1ccc(Cl)cc1, C14H13ClO2S:

31
C14H13ClO2S
C 0.42 -2.89 -1.45
S -0.35 -2.22 -0.01
O -1.68 -2.76 0.07
O 0.55 -2.36 1.10
C -0.53 -0.46 -0.40
C 0.74 0.18 -0.89
C 1.98 0.02 -0.25
C 3.11 0.65 -0.74
C 3.03 1.47 -1.86
C 1.81 1.64 -2.51
C 0.68 0.99 -2.02
C -1.20 0.21 0.78
C -2.58 0.16 0.90
C -3.23 0.74 1.97
C -2.48 1.38 2.95
Cl -3.28 2.11 4.30
C -1.10 1.43 2.87
C -0.46 0.85 1.78
H 1.42 -2.47 -1.56
H -0.20 -2.68 -2.32
H 0.47 -3.96 -1.27
H -1.25 -0.47 -1.23
H 2.05 -0.63 0.62
H 4.06 0.51 -0.24
H 3.92 1.96 -2.24
H 1.74 2.26 -3.38
H -0.27 1.13 -2.53
H -3.16 -0.35 0.14
H -4.31 0.71 2.06
H -0.53 1.93 3.64
H 0.62 0.90 1.71

Vibrational wavenumbers, cm⁻¹: 23, 36, 55, 64, 77, 124, 141, 192, 213, 224, 246, 262, 282, 323, 338, 355, 412, 414, 418, 488, 501, 522, 552, 624, 627, 646, 697, 713, 718, 760, 771, 780, 836, 841, 861, 870, 886, 949, 963, 973, 980, 984, 999, 1016, 1019, 1036, 1053, 1104, 1122, 1129, 1175, 1176, 1195, 1204, 1208, 1211, 1235, 1286, 1314, 1330, 1349, 1350, 1374, 1376, 1440, 1458, 1463, 1488, 1530, 1533, 1621, 1629, 1643, 1652, 3061, 3064, 3165, 3170, 3180, 3186, 3192, 3196, 3205, 3206, 3211, 3215, 3219
Zero-point energy: 626.4 kJ/mol
Entropy at 298.15 K (vibrations below 60 cm^-1 counted as 60): 542.0 J/(mol K)
Rotational constants (GHz): 0.534, 0.222, 0.180

C[S@](=O)[C@H](C=O)c1ccccc1, C9H10O2S:

22
C9H10O2S
C -2.30 -0.41 -1.14
S -2.34 0.87 0.12
O -1.83 2.11 -0.52
C -0.97 0.19 1.17
C -0.79 1.20 2.29
O -1.37 1.11 3.35
C 0.29 -0.08 0.41
C 0.99 0.95 -0.21
C 2.14 0.67 -0.94
C 2.60 -0.64 -1.05
C 1.91 -1.67 -0.42
C 0.76 -1.39 0.30
H -3.08 -0.15 -1.85
H -1.32 -0.40 -1.62
H -2.51 -1.37 -0.68
H -1.39 -0.71 1.61
H -0.08 2.02 2.09
H 0.62 1.96 -0.16
H 2.68 1.47 -1.42
H 3.50 -0.85 -1.61
H 2.26 -2.69 -0.50
H 0.22 -2.19 0.78

Vibrational wavenumbers, cm⁻¹: 39, 51, 75, 93, 152, 190, 223, 244, 275, 316, 371, 389, 414, 490, 524, 608, 630, 671, 699, 713, 776, 860, 863, 930, 939, 957, 989, 1009, 1011, 1018, 1051, 1070, 1105, 1117, 1174, 1179, 1198, 1206, 1288, 1330, 1335, 1369, 1418, 1449, 1468, 1488, 1533, 1629, 1651, 1769, 2980, 3044, 3078, 3151, 3159, 3173, 3188, 3198, 3208, 3215
Zero-point energy: 447.1 kJ/mol
Entropy at 298.15 K (vibrations below 60 cm^-1 counted as 60): 454.0 J/(mol K)
Rotational constants (GHz): 1.244, 0.613, 0.534

C[S@](=O)[C@@H](Cl)c1ccccc1, C8H9ClOS:

20
C8H9ClOS
C 0.70 0.78 -2.31
S -1.08 0.89 -2.21
O -1.39 2.10 -1.41
C -1.37 -0.54 -1.06
Cl -1.15 -2.01 -2.03
C -0.55 -0.47 0.19
C 0.61 -1.22 0.38
C 1.36 -1.06 1.54
C 0.96 -0.14 2.51
C -0.19 0.61 2.31
C -0.95 0.45 1.16
H 0.99 -0.20 -2.69
H 1.12 0.97 -1.32
H 1.01 1.55 -3.01
H -2.43 -0.45 -0.84
H 0.91 -1.94 -0.37
H 2.25 -1.66 1.69
H 1.55 -0.02 3.41
H -0.50 1.33 3.06
H -1.84 1.04 1.00

Vibrational wavenumbers, cm⁻¹: 52, 82, 87, 168, 191, 209, 245, 274, 325, 351, 401, 412, 501, 603, 624, 660, 706, 712, 779, 795, 858, 869, 934, 949, 971, 990, 1009, 1018, 1052, 1106, 1119, 1176, 1191, 1206, 1218, 1276, 1328, 1336, 1364, 1454, 1467, 1484, 1532, 1630, 1651, 3048, 3105, 3159, 3160, 3185, 3193, 3201, 3208, 3213
Zero-point energy: 399.8 kJ/mol
Entropy at 298.15 K (vibrations below 60 cm^-1 counted as 60): 432.5 J/(mol K)
Rotational constants (GHz): 1.235, 0.671, 0.533

C[S@](=O)[C@H](O)c1ccccc1, C8H10O2S:

21
C8H10O2S
C -0.60 -0.26 2.29
S 1.19 -0.19 2.14
O 1.64 0.83 3.14
C 1.28 0.80 0.57
O 0.90 2.09 0.90
C 0.44 0.20 -0.51
C -0.73 0.82 -0.94
C -1.52 0.22 -1.92
C -1.14 -1.00 -2.46
C 0.03 -1.62 -2.04
C 0.82 -1.02 -1.07
H -0.99 -0.96 1.55
H -1.00 0.74 2.15
H -0.79 -0.62 3.30
H 2.35 0.74 0.32
H 1.24 2.24 1.80
H -1.01 1.77 -0.51
H -2.42 0.71 -2.25
H -1.75 -1.47 -3.22
H 0.33 -2.57 -2.47
H 1.74 -1.49 -0.75

Vibrational wavenumbers, cm⁻¹: 58, 69, 92, 207, 217, 235, 270, 286, 331, 396, 411, 477, 544, 614, 625, 631, 663, 707, 719, 788, 838, 865, 937, 955, 965, 994, 1011, 1017, 1048, 1068, 1093, 1139, 1174, 1196, 1219, 1252, 1305, 1330, 1346, 1365, 1447, 1455, 1466, 1487, 1534, 1633, 1654, 3011, 3050, 3161, 3162, 3169, 3186, 3197, 3208, 3217, 3584
Zero-point energy: 437.1 kJ/mol
Entropy at 298.15 K (vibrations below 60 cm^-1 counted as 60): 424.1 J/(mol K)
Rotational constants (GHz): 2.138, 0.615, 0.579

C[S@](=O)[C@H](OC(F)(F)F)c1ccccc1, C9H9F3O2S:

24
C9H9F3O2S
C 1.45 -0.41 -2.13
S 1.85 -1.33 -0.64
O 1.95 -2.75 -1.03
C 0.21 -1.11 0.18
O -0.79 -1.59 -0.71
C -1.63 -2.51 -0.19
F -1.01 -3.61 0.20
F -2.51 -2.82 -1.13
F -2.30 -2.04 0.87
C -0.00 0.32 0.57
C 0.81 0.87 1.57
C 0.68 2.21 1.92
C -0.26 3.00 1.27
C -1.07 2.46 0.28
C -0.94 1.12 -0.07
H 2.34 -0.47 -2.76
H 1.24 0.63 -1.88
H 0.61 -0.89 -2.62
H 0.29 -1.76 1.05
H 1.54 0.24 2.07
H 1.30 2.62 2.69
H -0.37 4.04 1.55
H -1.81 3.08 -0.21
H -1.57 0.70 -0.84

Vibrational wavenumbers, cm⁻¹: 26, 41, 47, 64, 82, 130, 189, 206, 218, 232, 273, 319, 336, 408, 410, 464, 482, 497, 607, 621, 635, 638, 680, 688, 709, 741, 808, 854, 862, 898, 937, 956, 978, 993, 1011, 1017, 1050, 1090, 1114, 1134, 1176, 1192, 1201, 1217, 1255, 1270, 1310, 1326, 1329, 1357, 1406, 1458, 1471, 1487, 1533, 1634, 1653, 3052, 3084, 3161, 3167, 3176, 3188, 3198, 3208, 3214
Zero-point energy: 449.6 kJ/mol
Entropy at 298.15 K (vibrations below 60 cm^-1 counted as 60): 503.3 J/(mol K)
Rotational constants (GHz): 0.730, 0.424, 0.322

C[S@](=O)[C@@H](OC(F)(F)F)c1ccccc1, C9H9F3O2S:

24
C9H9F3O2S
C 0.55 1.19 2.18
S 0.91 -0.57 2.15
O 2.31 -0.72 1.70
C -0.15 -0.99 0.68
O -1.50 -0.82 1.12
C -2.23 -1.95 1.18
F -2.33 -2.55 -0.01
F -3.43 -1.63 1.60
F -1.71 -2.85 2.02
C 0.15 -0.16 -0.53
C -0.72 0.84 -0.96
C -0.38 1.63 -2.05
C 0.83 1.43 -2.71
C 1.70 0.43 -2.27
C 1.36 -0.37 -1.19
H 0.95 1.64 1.27
H -0.52 1.34 2.26
H 1.06 1.58 3.05
H 0.08 -2.04 0.51
H -1.66 0.99 -0.44
H -1.06 2.40 -2.38
H 1.09 2.05 -3.56
H 2.64 0.27 -2.78
H 2.04 -1.14 -0.85

Vibrational wavenumbers, cm⁻¹: 16, 50, 52, 69, 85, 129, 189, 209, 220, 246, 276, 317, 330, 395, 411, 459, 488, 503, 609, 622, 628, 647, 676, 690, 709, 739, 803, 857, 862, 901, 936, 951, 977, 992, 1011, 1017, 1050, 1085, 1113, 1121, 1176, 1200, 1204, 1226, 1246, 1268, 1312, 1326, 1329, 1359, 1397, 1454, 1468, 1488, 1534, 1632, 1653, 3047, 3091, 3157, 3161, 3185, 3195, 3203, 3210, 3214
Zero-point energy: 449.7 kJ/mol
Entropy at 298.15 K (vibrations below 60 cm^-1 counted as 60): 502.2 J/(mol K)
Rotational constants (GHz): 0.740, 0.414, 0.322